Calculated reaction thermochemistry (isolated molecules, 298.15 K, machine-learned potential, ±4 kJ/mol)

| reaction | heat of reaction (kJ/mol) | Gibbs energy of reaction (kJ/mol) |
| --- | --- | --- |
| COC(=O)c1oc(C(F)(F)F)cc1O + methane, C → methyl formate, COC=O + Cc1oc(C(F)(F)F)cc1O | 51.2 | 35.1 |
| COC(=O)c1oc(C(F)(F)F)cc1O + water, O → methanol, CO + O=C(O)c1oc(C(F)(F)F)cc1O | 22.3 | 17.7 |
| COC(=O)c1oc(C(F)(F)F)cc1O + nitric acid, O[N+](=O)[O-] → COC(=O)c1oc(C(F)(F)F)c([N+](=O)[O-])c1O + water, O | -69.8 | -62.9 |
| COC(=O)c1oc(C(F)(F)F)cc1O + chlorine, ClCl → COC(=O)c1oc(C(F)(F)F)c(Cl)c1O + hydrogen chloride, Cl | -92.4 | -90.6 |
| COC(=O)c1oc(C(F)(F)F)cc1O + methane, C → COC(=O)c1oc(C)cc1O + fluoroform, FC(F)F | -7.4 | -15.8 |
| COC(=O)c1oc(C(F)(F)F)cc1O + chlorine, ClCl → O=C(OCCl)c1oc(C(F)(F)F)cc1O + hydrogen chloride, Cl | -114.0 | -110.2 |
| COC(=O)c1oc(C=O)cc1S(C)(=O)=O + chlorine, ClCl → COC(=O)c1oc(C=O)c(Cl)c1S(C)(=O)=O + hydrogen chloride, Cl | -86.1 | -83.9 |
| COC(=O)c1oc(C=O)cc1S(C)(=O)=O + hydrogen cyanide, C#N → COC(=O)c1oc(C(O)C#N)cc1S(C)(=O)=O | -38.5 | 7.4 |
| COC(=O)c1oc(C=O)cc1S(C)(=O)=O + hydrogen, [H][H] → COC(=O)c1oc(CO)cc1S(C)(=O)=O | -73.3 | -38.3 |
| COC(=O)c1oc(C=O)cc1S(C)(=O)=O + chlorine, ClCl → CS(=O)(=O)c1cc(C=O)oc1C(=O)OCCl + hydrogen chloride, Cl | -113.7 | -109.7 |
| COC(=O)c1oc(C=O)cc1S(C)(=O)=O + methanol, CO → COC(=O)c1oc(C(O)OC)cc1S(C)(=O)=O | -41.3 | 11.6 |
| COC(=O)c1oc(C=O)cc1S(C)(=O)=O + chlorine, ClCl → COC(=O)c1oc(C=O)cc1S(=O)(=O)CCl + hydrogen chloride, Cl | -97.3 | -93.9 |
| COC(=O)c1oc(C=O)cc1S(C)(=O)=O + methane, C → formaldehyde, C=O + COC(=O)c1oc(C)cc1S(C)(=O)=O | 27.6 | 21.4 |
| COC(=O)c1oc(C=O)cc1S(C)(=O)=O + water, O → methanol, CO + CS(=O)(=O)c1cc(C=O)oc1C(=O)O | 24.5 | 19.4 |
| COC(=O)c1oc(C=O)cc1SC + hydrogen peroxide, OO → COC(=O)c1oc(C(=O)O)cc1SC + water, O | -351.3 | -346.2 |
| COC(=O)c1oc(C=O)cc1SC + hydrogen peroxide, OO → COC(=O)c1oc(C=O)cc1S(C)=O + water, O | -203.6 | -197.7 |
| COC(=O)c1oc(C=O)cc1SC + chlorine, ClCl → CSc1cc(C=O)oc1C(=O)OCCl + hydrogen chloride, Cl | -114.4 | -110.3 |
| COC(=O)c1oc(C=O)cc1SC + hydrogen, [H][H] → COC(=O)c1oc(CO)cc1SC | -62.6 | -28.4 |
| COC(=O)c1oc(C=O)cc1SC + methane, C → methyl formate, COC=O + CSc1cc(C=O)oc1C | 19.4 | 7.2 |
| COC(=O)c1oc(C=O)cc1SC + chlorine, ClCl → COC(=O)c1oc(C=O)c(Cl)c1SC + hydrogen chloride, Cl | -95.2 | -93.8 |
| COC(=O)c1oc(C=O)cc1SC + nitric acid, O[N+](=O)[O-] → COC(=O)c1oc(C=O)c([N+](=O)[O-])c1SC + water, O | -71.4 | -67.2 |
| COC(=O)c1oc(C=O)cc1SC + water, O → methanol, CO + CSc1cc(C=O)oc1C(=O)O | 29.4 | 23.8 |
| COC(=O)c1oc(CO)cc1C(=O)O + nitric acid, O[N+](=O)[O-] → COC(=O)c1oc(CO)c([N+](=O)[O-])c1C(=O)O + water, O | -82.9 | -78.4 |
| COC(=O)c1oc(CO)cc1C(=O)O + methanol, CO → COC(=O)c1cc(CO)oc1C(=O)OC + water, O | -1.0 | 0.8 |
| COC(=O)c1oc(CO)cc1C(=O)O → COC(=O)c1oc(C=O)cc1C(=O)O + hydrogen, [H][H] | 74.8 | 39.8 |
| COC(=O)c1oc(CO)cc1C(=O)O → COC(=O)c1ccc(CO)o1 + carbon dioxide, O=C=O | -21.0 | -69.2 |
| COC(=O)c1oc(CO)cc1C(=O)O + chlorine, ClCl → COC(=O)c1oc(CO)c(Cl)c1C(=O)O + hydrogen chloride, Cl | -92.8 | -90.7 |
| COC(=O)c1oc(CO)cc1C(=O)O + chlorine, ClCl → O=C(O)c1cc(CO)oc1C(=O)OCCl + hydrogen chloride, Cl | -105.5 | -103.1 |
| COC(=O)c1oc(CO)cc1C(=O)O + water, O → methanol, CO + O=C(O)c1cc(CO)oc1C(=O)O | 22.0 | 17.1 |